Calculated enthalpies of isomers of C12H18N4O2S (gas phase, 298.15 K, machine-learned potential, ±0.3 kcal/mol)

isomer	enthalpy above the lowest of these (kcal/mol)
Cc1nnncc1S(=O)(=O)N[C@H]1C[C@H]2CCCC[C@H]21	0.0
Cc1nnncc1S(=O)(=O)N[C@H]1C[C@@H]2CCCC[C@@H]21	2.1
Cc1nnncc1S(=O)(=O)N[C@H]1C[C@H]2CCCC[C@@H]21	5.6
Cc1nnncc1S(=O)(=O)N[C@H]1C[C@@H]2CCCC[C@H]21	7.2